Bonds broken and formed, computed (gas phase, 298.15 K, bond dissociation enthalpies in kcal/mol, from a machine-learned potential, ±0.8 kcal/mol)

CC(C)(C)C(Sc1ncns1)c1cccc2oc3ccccc3c12 + chloromethane (CCl) -> methane (C) + CC(C)(C)C(Sc1ncns1)c1cc(Cl)cc2oc3ccccc3c12; broken H-C in CC(C)(C)C(Sc1ncns1)c1cccc2oc3ccccc3c12 113.1, C-Cl in chloromethane (CCl) 83.6; formed H-C in methane (C) 104.7, C-Cl in CC(C)(C)C(Sc1ncns1)c1cc(Cl)cc2oc3ccccc3c12 96.3; ΔH 196.7 - 201.0 = -4.3 kcal/mol